## Bond dissociation enthalpies (calculated, isolated molecules, 298.15 K, ±2 kJ/mol)

### C#CC1CC(CO)CCC1=O

bond: radicals formed, bond dissociation enthalpy (kJ/mol)
C-C: [C]#C + O=C1[CH]CC(CO)CC1, 481
C-C: C#CC1C[CH]CCC1=O + [CH2]O, 361
C-O: C#CC1CC([CH2])CCC1=O + hydroxyl radical ([OH]), 395
C-H: [C]#CC1CC(CO)CCC1=O + hydrogen atom ([H]), 557
C-H: C#C[C]1CC(CO)CCC1=O + hydrogen atom ([H]), 348
C-H: C#CC1[CH]C(CO)CCC1=O + hydrogen atom ([H]), 420
C-H: C#CC1C[C](CO)CCC1=O + hydrogen atom ([H]), 414
C-H: C#CC1CC([CH]O)CCC1=O + hydrogen atom ([H]), 399
O-H: C#CC1CC(C[O])CCC1=O + hydrogen atom ([H]), 439
C-H: C#CC1CC(CO)[CH]CC1=O + hydrogen atom ([H]), 415
C-H: C#CC1CC(CO)C[CH]C1=O + hydrogen atom ([H]), 385

### CC(=O)OC1CCOCC1

C-C: methyl radical ([CH3]) + O=[C]OC1CCOCC1, 393
C-O: acetyl radical (C[C]=O) + [O]C1CCOCC1, 422
C-O: CC([O])=O + [CH]1CCOCC1, 379
C-H: [CH2]C(=O)OC1CCOCC1 + hydrogen atom ([H]), 412
C-H: CC(=O)O[C]1CCOCC1 + hydrogen atom ([H]), 416
C-H: CC(=O)OC1[CH]COCC1 + hydrogen atom ([H]), 426
C-H: CC(=O)OC1C[CH]OCC1 + hydrogen atom ([H]), 406

### O=C(NCCl)OCF

C-N: O=[C]OCF + [NH]CCl, 428
C-N: [NH]C(=O)OCF + [CH2]Cl, 403
C-Cl: [CH2]NC(=O)OCF + chlorine atom ([Cl]), 330
C-O: O=[C]NCCl + [O]CF, 402
C-O: [O]C(=O)NCCl + [CH2]F, 401
C-F: [CH2]OC(=O)NCCl + fluorine atom ([F]), 484
N-H: O=C([N]CCl)OCF + hydrogen atom ([H]), 467
C-H: O=C(N[CH]Cl)OCF + hydrogen atom ([H]), 401
C-H: O=C(NCCl)O[CH]F + hydrogen atom ([H]), 428

### CC(=O)C1CCCC1C=O

C-C: methyl radical ([CH3]) + O=[C]C1CCCC1C=O, 357
C-C: acetyl radical (C[C]=O) + O=CC1[CH]CCC1, 341
C-C: CC(=O)C1[CH]CCC1 + formyl radical ([CH]=O), 343
C-H: [CH2]C(=O)C1CCCC1C=O + hydrogen atom ([H]), 403
C-H: CC(=O)[C]1CCCC1C=O + hydrogen atom ([H]), 364
C-H: CC(=O)C1[CH]CCC1C=O + hydrogen atom ([H]), 406
C-H: CC(=O)C1C[CH]CC1C=O + hydrogen atom ([H]), 408
C-H: CC(=O)C1CC[CH]C1C=O + hydrogen atom ([H]), 408
C-H: CC(=O)C1CCC[C]1C=O + hydrogen atom ([H]), 361
C-H: CC(=O)C1CCCC1[C]=O + hydrogen atom ([H]), 376

### CC(C)(C)c1ccc(OP(=O)(O)O)cc1

C-C: methyl radical ([CH3]) + C[C](C)c1ccc(OP(=O)(O)O)cc1, 318
C-C: tert-butyl radical (C[C](C)C) + O=P(O)(O)Oc1cc[c]cc1, 414
C-O: CC(C)(C)c1cc[c]cc1 + [O]P(=O)(O)O, 447
O-P: CC(C)(C)c1ccc([O])cc1 + O=[P](O)O, 378
O-P: CC(C)(C)c1ccc(O[P](=O)O)cc1 + hydroxyl radical ([OH]), 515
C-H: [CH2]C(C)(C)c1ccc(OP(=O)(O)O)cc1 + hydrogen atom ([H]), 427
C-H: CC(C)(C)c1[c]cc(OP(=O)(O)O)cc1 + hydrogen atom ([H]), 467
C-H: CC(C)(C)c1c[c]c(OP(=O)(O)O)cc1 + hydrogen atom ([H]), 480
O-H: CC(C)(C)c1ccc(OP([O])(=O)O)cc1 + hydrogen atom ([H]), 482

### COc1ccc(C2NC2C(F)(F)F)cc1

C-O: methyl radical ([CH3]) + [O]c1ccc(C2NC2C(F)(F)F)cc1, 270
C-O: methoxy radical (C[O]) + FC(F)(F)C1NC1c1cc[c]cc1, 427
C-C: COc1cc[c]cc1 + FC(F)(F)C1[CH]N1, 469
C-C: COc1ccc(C2[CH]N2)cc1 + F[C](F)F, 442
C-F: COc1ccc(C2NC2[C](F)F)cc1 + fluorine atom ([F]), 526
C-H: [CH2]Oc1ccc(C2NC2C(F)(F)F)cc1 + hydrogen atom ([H]), 409
C-H: COc1[c]cc(C2NC2C(F)(F)F)cc1 + hydrogen atom ([H]), 471
C-H: COc1c[c]c(C2NC2C(F)(F)F)cc1 + hydrogen atom ([H]), 472
C-H: COc1ccc([C]2NC2C(F)(F)F)cc1 + hydrogen atom ([H]), 410
N-H: COc1ccc(C2[N]C2C(F)(F)F)cc1 + hydrogen atom ([H]), 407
C-H: COc1ccc(C2N[C]2C(F)(F)F)cc1 + hydrogen atom ([H]), 444

### CS(=O)(=O)OCCC(F)F

C-S: methyl radical ([CH3]) + O=[S](=O)OCCC(F)F, 331
O-S: C[S](=O)=O + [O]CCC(F)F, 341
C-O: CS([O])(=O)=O + [CH2]CC(F)F, 368
C-C: [CH2]OS(C)(=O)=O + [CH2]C(F)F, 389
C-C: [CH2]COS(C)(=O)=O + F[CH]F, 405
C-F: CS(=O)(=O)OCC[CH]F + fluorine atom ([F]), 508
C-H: [CH2]S(=O)(=O)OCCC(F)F + hydrogen atom ([H]), 440
C-H: CS(=O)(=O)O[CH]CC(F)F + hydrogen atom ([H]), 422
C-H: CS(=O)(=O)OC[CH]C(F)F + hydrogen atom ([H]), 430
C-H: CS(=O)(=O)OCC[C](F)F + hydrogen atom ([H]), 429